# Calculated reaction energies (isolated molecules, 298.15 K, ±0.02 to 0.05 eV)

reaction: reaction enthalpy (eV) | Gibbs energy of reaction (eV) | log10 K
CS(=O)(=O)c1nc(F)cs1 + chlorine (ClCl) = O=S(=O)(CCl)c1nc(F)cs1 + hydrogen chloride (Cl): -1.033 | -1.004 | 17.0
CS(=O)(=O)c1nc(F)cs1 + nitric acid (O[N+](=O)[O-]) = CS(=O)(=O)c1nc(F)c([N+](=O)[O-])s1 + water (O): -0.857 | -0.804 | 13.6
CC(=O)C1(S)CC1 + methane (C) = ethane (CC) + O=CC1(S)CC1: 0.400 | 0.357 | -6.0
CC(=O)C1(S)CC1 + methanol (CO) = COC(C)(O)C1(S)CC1: -0.334 | 0.259 | -4.4
C=C(C)C1CCCC1=O + hydrogen ([H][H]) = C=C(C)C1CCCC1O: -0.572 | -0.193 | 3.3
C=C(C)C1CCCC1=O + hydrogen cyanide (C#N) = C=C(C)C1CCCC1(O)C#N: -0.419 | 0.090 | -1.5
CC#CC(Cl)Cl + water (O) = CC#CC(O)Cl + hydrogen chloride (Cl): -0.078 | -0.052 | 0.9
CC#CC(Cl)Cl + methane (C) = CC#CC + dichloromethane (ClCCl): -0.017 | -0.041 | 0.7
C#CN1CCC(CO)CC1 = C#CN1CCC(=C)CC1 + water (O): 0.316 | -0.160 | 2.7
C#CN1CCC(CO)CC1 + chlorine (ClCl) = C#CN1CCC(CO)CC1Cl + hydrogen chloride (Cl): -1.461 | -1.428 | 24.1
CCCC(=O)C(=O)O + methanol (CO) = CCCC(O)(OC)C(=O)O: -0.468 | 0.101 | -1.7
CCCC(=O)C(=O)O + hydroxylamine (NO) = CCCC(=NO)C(=O)O + water (O): -0.577 | -0.499 | 8.4
CSC1CC(SC)C(=O)O1 + chlorine (ClCl) = CSC1CC(Cl)(SC)OC1=O + hydrogen chloride (Cl): -1.243 | -1.204 | 20.4
CSC1CC(SC)C(=O)O1 + hydrogen peroxide (OO) = CSC1CC(S(C)=O)C(=O)O1 + water (O): -2.255 | -2.178 | 36.8
O=C(C=CF)OCOC(F)(F)F + water (O) = O=C(OCOC(F)(F)F)C(O)CF: -0.321 | 0.169 | -2.9
O=C(C=CF)OCOC(F)(F)F + 1,3-butadiene (C=CC=C) = O=C(OCOC(F)(F)F)C1CC=CCC1F: -1.762 | -1.111 | 18.8
Nc1cccc(C(=O)NCc2ccccc2)c1 + water (O) = aminomethylbenzene (NCc1ccccc1) + Nc1cccc(C(=O)O)c1: 0.264 | 0.151 | -2.6
Nc1cccc(C(=O)NCc2ccccc2)c1 + nitric acid (O[N+](=O)[O-]) = Nc1cccc(C(=O)NCc2ccccc2)c1[N+](=O)[O-] + water (O): -1.175 | -1.087 | 18.4
CS(=O)(=O)c1ccnc(C#N)c1 + chlorine (ClCl) = CS(=O)(=O)c1ccnc(C#N)c1Cl + hydrogen chloride (Cl): -1.032 | -0.997 | 16.9
CS(=O)(=O)c1ccnc(C#N)c1 + water (O) = CS(=O)(=O)c1ccnc(C(N)=O)c1: -1.111 | -0.614 | 10.4
CC(C)COC=CCC(=O)O + water (O) = CC(C)COC(O)CCC(=O)O: -0.754 | -0.221 | 3.7
CC(C)COC=CCC(=O)O + chlorine (ClCl) = CC(C)C(Cl)OC=CCC(=O)O + hydrogen chloride (Cl): -1.406 | -1.384 | 23.4
CCCC=CCOP(=O)(OC)OC + hydrogen bromide (Br) = CCCC(Br)CCOP(=O)(OC)OC: -0.730 | -0.249 | 4.2
CCCC=CCOP(=O)(OC)OC + chlorine (ClCl) = CCCC=CC(Cl)OP(=O)(OC)OC + hydrogen chloride (Cl): -1.276 | -1.248 | 21.1